Computed positions (Å), displacements from the relaxed shape (Å), forces (eV/Å, ±0.009) and work on the way back, half of force times distance (eV), a distorted molecule. Atoms in the order of the SMILES, hydrogens last

## NC(=O)CNC(=O)Cc1cccs1

atom x y z dx dy dz Fx Fy Fz work
N1 -0.931 3.264 -1.051 0.066 0.008 -0.071 -2.049 -4.562 6.298 0.309
C2 -1.421 2.228 -1.795 -0.027 -0.005 -0.028 0.065 0.438 19.268 0.272
O3 -1.415 2.191 -2.850 -0.032 -0.069 0.133 0.027 -0.577 -21.465 1.408
C4 -1.979 1.016 -1.002 -0.098 0.009 -0.005 4.625 0.116 0.539 0.227
N5 -0.878 0.366 -0.182 -0.044 -0.004 0.041 -0.203 -1.675 -2.729 0.048
C6 -0.482 0.798 0.989 -0.007 -0.018 -0.006 -1.397 2.179 2.391 0.022
O7 -0.964 1.844 1.536 0.013 0.038 0.022 0.966 -1.986 -1.143 0.044
C8 0.563 -0.006 1.738 -0.062 -0.051 0.025 1.890 1.653 -0.469 0.107
C9 1.055 -1.248 1.096 0.049 0.025 -0.026 -2.718 -1.130 1.181 0.096
C10 1.906 -1.528 0.092 -0.045 -0.001 -0.071 1.579 2.569 0.439 0.052
C11 2.014 -2.869 -0.201 0.007 0.029 0.012 0.231 -3.622 -1.249 0.059
C12 1.155 -3.699 0.507 0.054 -0.039 0.041 -0.878 1.412 0.025 0.051
S13 0.127 -2.651 1.569 -0.055 0.067 0.009 1.708 -1.315 -1.098 0.096
H14 -0.626 4.062 -1.395 0.006 -0.020 0.023 1.576 4.130 -2.274 0.063
H15 -1.031 3.167 0.031 -0.018 0.011 0.007 0.370 0.282 -2.665 0.011
H16 -2.226 0.301 -1.724 0.035 0.003 0.001 -0.933 -0.873 -0.822 0.018
H17 -2.679 1.345 -0.348 0.000 0.047 -0.034 -2.509 0.510 1.885 0.020
H18 -0.380 -0.476 -0.608 -0.036 -0.055 -0.001 -1.061 1.732 0.980 0.029
H19 1.433 0.691 1.678 -0.062 -0.012 -0.055 -0.441 -0.211 0.461 -0.002
H20 0.306 -0.091 2.806 0.014 -0.033 0.060 -0.071 -0.082 -0.631 0.018
H21 2.574 -0.713 -0.226 -0.014 0.045 0.024 -0.284 -0.668 -0.311 0.017
H22 2.674 -3.349 -0.981 -0.016 -0.052 -0.035 -0.669 0.934 0.994 0.036
H23 0.946 -4.762 0.318 0.013 -0.042 -0.071 0.177 0.747 0.393 0.028

Sum of the work: 3.030 eV. Energy above the relaxed shape: 2.782 eV